Conformers, calculated (isolated molecules, atoms numbered as in the SMILES, hydrogens last, from a machine-learned potential, ±0.1 kcal/mol):

**COC(=O)C#C[C@](O)(CBr)Oc1ncnnc1C(=O)OC**

conformer: shape | ΔE (kcal/mol)
1: C1-O2-C3-O4 0°; C6-C7-O8-H25 54°; C6-C7-C9-Br10 -57°; C6-C7-O11-C12 -63°; C7-O11-C12-N13 -8°; hydrogen bond O8-H···N13 2.10 Å | 0.00
2: C1-O2-C3-O4 0°; C6-C7-O8-H25 55°; C6-C7-C9-Br10 -58°; C6-C7-O11-C12 -62°; C7-O11-C12-N13 -12°; hydrogen bond O8-H···N13 2.10 Å | 0.18
3: C1-O2-C3-O4 0°; C6-C7-O8-H25 55°; C6-C7-C9-Br10 -59°; C6-C7-O11-C12 -63°; C7-O11-C12-N13 -11°; hydrogen bond O8-H···N13 2.08 Å | 0.33
4: C1-O2-C3-O4 0°; C6-C7-O8-H25 52°; C6-C7-C9-Br10 60°; C6-C7-O11-C12 -64°; C7-O11-C12-N13 -8°; hydrogen bond O8-H···N13 2.09 Å | 1.10
5: C1-O2-C3-O4 0°; C6-C7-O8-H25 51°; C6-C7-C9-Br10 60°; C6-C7-O11-C12 -63°; C7-O11-C12-N13 -9°; hydrogen bond O8-H···N13 2.11 Å | 1.37

**COC(=O)C#Cc1nc(CC(=O)c2ncno2)ns1**

1: C1-O2-C3-O4 0°; N8-C9-C10-C11 77°; C9-C10-C11-O12 7°; C10-C11-C13-N14 2° | 0.00
2: C1-O2-C3-O4 0°; N8-C9-C10-C11 31°; C9-C10-C11-O12 -125°; C10-C11-C13-N14 8° | 0.14
3: C1-O2-C3-O4 0°; N8-C9-C10-C11 -79°; C9-C10-C11-O12 -8°; C10-C11-C13-N14 -3° | 0.15
4: C1-O2-C3-O4 0°; N8-C9-C10-C11 -27°; C9-C10-C11-O12 123°; C10-C11-C13-N14 -8° | 0.17
5: C1-O2-C3-O4 0°; N8-C9-C10-C11 -80°; C9-C10-C11-O12 -6°; C10-C11-C13-N14 -2° | 0.17